# Computed electron affinities of radicals (gas phase, 298.15 K, machine-learned potential, ±0.03 eV)

radical	anion	electron affinity (eV)
Cc1snnc1S(=O)(=O)[C]1CNCNc2oc(C(N)=O)nc21	Cc1snnc1S(=O)(=O)[C-]1CNCNc2oc(C(N)=O)nc21	2.472
Cc1snnc1S(=O)(=O)C1C[N]CNc2oc(C(N)=O)nc21	Cc1snnc1S(=O)(=O)C1C[N-]CNc2oc(C(N)=O)nc21	2.549
Cc1snnc1S(=O)(=O)C1CNC[N]c2oc(C(N)=O)nc21	Cc1snnc1S(=O)(=O)C1CNC[N-]c2oc(C(N)=O)nc21	2.717
Cc1snnc1S(=O)(=O)C1CNCNc2oc(C([NH])=O)nc21	Cc1snnc1S(=O)(=O)C1CNCNc2oc(C([NH-])=O)nc21	3.527